Calculated conformers (isolated molecules, atoms numbered as in the SMILES, hydrogens last, ±0.1 kcal/mol)

CCc1nccc(C(=O)OC)n1:

conformer: shape | relative energy (kcal/mol)
1: C1-C2-C3-N4 -89°; C6-C7-C8-O9 -1°; C7-C8-O10-C11 180° | 0.00
2: C1-C2-C3-N4 -79°; C6-C7-C8-O9 -2°; C7-C8-O10-C11 180° | 0.03
3: C1-C2-C3-N4 -103°; C6-C7-C8-O9 -4°; C7-C8-O10-C11 -180° | 0.04
4: C1-C2-C3-N4 -89°; C6-C7-C8-O9 -180°; C7-C8-O10-C11 -179° | 1.18

CCc1nccc(N(C)C)n1:

1: C1-C2-C3-N4 -88°; C6-C7-N8-C9 12° | 0.00
2: C1-C2-C3-N4 -102°; C6-C7-N8-C9 11° | 0.00
3: C1-C2-C3-N4 -96°; C6-C7-N8-C9 -168° | 0.01
4: C1-C2-C3-N4 80°; C6-C7-N8-C9 11° | 0.02
5: C1-C2-C3-N4 -172°; C6-C7-N8-C9 11° | 0.40

CN(C)c1ccnc(C(N)=O)n1:

1: C1-N2-C4-C5 172°; N7-C8-C9-N10 -1°; C8-C9-N10-H21 179° | 0.00
2: C1-N2-C4-C5 10°; N7-C8-C9-N10 -179°; C8-C9-N10-H21 1° | 2.23

CN(C)c1nccc(-c2ccccc2)n1:

1: C1-N2-C4-N5 14°; C7-C8-C9-C10 -158° | 0.00
2: C1-N2-C4-N5 11°; C7-C8-C9-C10 -23° | 0.11

CN(C)c1nccc(O)n1:

1: C1-N2-C4-N5 169°; C7-C8-O9-H19 180° | 0.00
2: C1-N2-C4-N5 169°; C7-C8-O9-H19 1° | 4.10

19
CN(C)c1nccc(O)n1 conformer 1, 0.00 kcal/mol
C -1.280 -1.705 0.864
N -0.765 -1.053 -0.321
C -0.620 -1.882 -1.501
C -0.015 0.075 -0.199
N 0.634 0.511 -1.289
C 1.319 1.646 -1.137
C 1.392 2.354 0.046
C 0.689 1.788 1.107
O 0.711 2.398 2.302
N -0.002 0.669 1.012
H -1.663 -0.967 1.560
H -0.511 -2.295 1.372
H -2.087 -2.370 0.564
H -1.519 -2.485 -1.611
H 0.243 -2.550 -1.421
H -0.490 -1.256 -2.376
H 1.840 2.000 -2.018
H 1.953 3.266 0.156
H 0.172 1.857 2.890

19
CN(C)c1nccc(O)n1 conformer 2, 4.10 kcal/mol
C 0.282 2.362 -0.219
N 0.043 1.240 0.665
C 0.429 1.420 2.049
C -0.080 -0.013 0.156
N -0.073 -1.038 1.026
C -0.247 -2.243 0.489
C -0.416 -2.468 -0.863
C -0.384 -1.322 -1.662
O -0.516 -1.379 -3.003
N -0.215 -0.112 -1.181
H -0.272 2.232 -1.141
H 1.344 2.462 -0.463
H -0.047 3.270 0.281
H 0.080 2.397 2.380
H 1.515 1.377 2.172
H -0.018 0.646 2.660
H -0.245 -3.074 1.184
H -0.546 -3.459 -1.269
H -0.636 -2.296 -3.261

CN(C)c1nccc(S)n1:

1: C1-N2-C4-N5 -169°; C7-C8-S9-H19 180° | 0.00
2: C1-N2-C4-N5 -169°; C7-C8-S9-H19 0° | 0.63

19
CN(C)c1nccc(S)n1 conformer 1, 0.00 kcal/mol
C 2.073 0.414 -0.856
N 0.996 -0.544 -0.722
C 1.353 -1.945 -0.827
C -0.142 -0.189 -0.068
N -1.019 -1.164 0.226
C -2.143 -0.769 0.818
C -2.424 0.547 1.137
C -1.430 1.467 0.804
S -1.678 3.163 1.187
N -0.294 1.121 0.215
H 2.741 0.069 -1.642
H 2.645 0.517 0.071
H 1.675 1.386 -1.121
H 0.462 -2.539 -0.992
H 1.846 -2.305 0.080
H 2.034 -2.064 -1.667
H -2.853 -1.552 1.052
H -3.341 0.840 1.622
H -0.500 3.546 0.683

19
CN(C)c1nccc(S)n1 conformer 2, 0.63 kcal/mol
C -1.351 1.225 -1.574
N -0.707 1.232 -0.276
C -1.278 2.110 0.726
C 0.041 0.167 0.112
N 0.431 0.120 1.399
C 1.210 -0.907 1.726
C 1.605 -1.891 0.836
C 1.115 -1.751 -0.461
S 1.455 -2.894 -1.751
N 0.339 -0.745 -0.834
H -0.682 0.810 -2.318
H -1.598 2.251 -1.837
H -2.271 0.633 -1.567
H -0.575 2.251 1.537
H -2.206 1.701 1.139
H -1.497 3.068 0.259
H 1.531 -0.946 2.760
H 2.233 -2.714 1.137
H 2.205 -3.720 -1.014